Heats of reaction, calculated (isolated molecules, 298.15 K, ±0.03 eV)

reaction: reaction enthalpy (eV), ΔG (eV)
C=CCC1CCCC1=O + BrBr (bromine) ⇌ O=C1CCCC1CC(Br)CBr: -1.311, -0.797
CC(=O)n1cccn1 + O (water) ⇌ CC(O)(O)n1cccn1: -0.019, 0.492
FCC1C=CC=CC=C1 + Cl (hydrogen chloride) ⇌ FCC1C=CCC(Cl)C=C1: -0.139, 0.316
CNC1CCC1 + ClCl (chlorine) ⇌ CNC1CCC1Cl + Cl (hydrogen chloride): -1.418, -1.401